Calculated electron affinities of radicals (gas phase, 298.15 K, from a machine-learned potential, ±0.6 kcal/mol)

| radical | anion | electron affinity (kcal/mol) |
| --- | --- | --- |
| COC(=O)[CH]OP(=O)(OC)OC | COC(=O)[CH-]OP(=O)(OC)OC | 45.4 |
| [O]P(=O)(O)OP(=O)(O)OCc1cccs1 | O=P([O-])(O)OP(=O)(O)OCc1cccs1 | 122.1 |
| [O]P(=O)(OCc1cccs1)OP(=O)(O)O | O=P(O)(O)OP(=O)([O-])OCc1cccs1 | 127.2 |
| [O]P(=O)(O)OP(=O)(O)OC[N+](=O)[O-] | O=[N+]([O-])COP(=O)(O)OP(=O)([O-])O | 128.9 |
| [O]P(=O)(OC[N+](=O)[O-])OP(=O)(O)O | O=[N+]([O-])COP(=O)([O-])OP(=O)(O)O | 134.5 |